Conformers of C=CCN(CC(=O)O)C(=O)O, computed (gas phase, atoms numbered as in the SMILES, hydrogens last, from a machine-learned potential, ±0.004 eV)

conformer: shape | relative energy (eV)
- 1: C1-C2-C3-N4 120°; C2-C3-N4-C5 -69°; C3-N4-C5-C6 -79°; N4-C5-C6-O7 4°; C5-C6-O8-H19 180° | 0.000
- 2: C1-C2-C3-N4 7°; C2-C3-N4-C5 82°; C3-N4-C5-C6 81°; N4-C5-C6-O7 -4°; C5-C6-O8-H19 -180° | 0.008
- 3: C1-C2-C3-N4 -119°; C2-C3-N4-C5 62°; C3-N4-C5-C6 -94°; N4-C5-C6-O7 -2°; C5-C6-O8-H19 179° | 0.014
- 4: C1-C2-C3-N4 -121°; C2-C3-N4-C5 62°; C3-N4-C5-C6 -95°; N4-C5-C6-O7 4°; C5-C6-O8-H19 179° | 0.020
- 5: C1-C2-C3-N4 -111°; C2-C3-N4-C5 77°; C3-N4-C5-C6 -91°; N4-C5-C6-O7 124°; C5-C6-O8-H19 -4°; hydrogen bond O8-H···O10 1.80 Å | 0.049